**Computed reaction thermochemistry (isolated molecules, 298.15 K, machine-learned potential, ±0.6 kcal/mol)**

| reaction | heat of reaction (kcal/mol) | ΔG (kcal/mol) |
| --- | --- | --- |
| ClC1C2CCCC12 + ClCl (chlorine) = ClC1CCC2C(Cl)C12 + Cl (hydrogen chloride) | -31.1 | -30.5 |
| ClC1C2CCCC12 + [H][H] (hydrogen) = ClCC1CCCC1 (chloromethylcyclopentane) | -34.7 | -27.5 |
| O=CCn1cnnn1 + OO (hydrogen peroxide) = O=C(O)Cn1cnnn1 + O (water) | -88.2 | -86.9 |
| O=CCn1cnnn1 + O[N+](=O)[O-] (nitric acid) = O=CCn1nnnc1[N+](=O)[O-] + O (water) | -18.6 | -16.8 |
| C=C(C)C(F)(F)F + O (water) = CC(C)(O)C(F)(F)F | -14.3 | -2.5 |
| C=C(C)C(F)(F)F + BrBr (bromine) = CC(Br)(CBr)C(F)(F)F | -23.7 | -11.7 |
| CC#CC(C)(O)OC + ClCl (chlorine) = COC(C)(O)C#CCCl + Cl (hydrogen chloride) | -23.7 | -22.9 |
| CC#CC(C)(O)OC + [H][H] (hydrogen) = CC=CC(C)(O)OC | -42.0 | -32.3 |
| COCSCC(C)(C)C + C (methane) = CC(C)C (isobutane) + CCSCOC | 5.3 | 2.8 |
| COCSCC(C)(C)C + ClCl (chlorine) = CC(C)(C)CSCOCCl + Cl (hydrogen chloride) | -32.3 | -31.3 |
| O=[N+]([O-])C=CC[N+](=O)[O-] + Cl (hydrogen chloride) = O=[N+]([O-])CC(Cl)C[N+](=O)[O-] | -14.9 | -4.0 |
| O=[N+]([O-])C=CC[N+](=O)[O-] + BrBr (bromine) = O=[N+]([O-])CC(Br)C(Br)[N+](=O)[O-] | -22.7 | -11.0 |